**Calculated conformers (gas phase, atoms numbered as in the SMILES, hydrogens last, machine-learned potential, ±0.1 kcal/mol)**

F[C@@H]1CC[C@H](c2ccccc2)CC1:

conformer: shape, ΔE (kcal/mol)
1: C4-C5-C6-C7 -62°; F1 on C2 axial; C6 on C5 equatorial, 0.00
2: C4-C5-C6-C7 -60°, 6.57
3: C4-C5-C6-C7 110°, 6.64

F[C@@H]1CC[C@@H](c2ccccc2)CC1:

1: C4-C5-C6-C7 62°; F1 on C2 equatorial; C6 on C5 equatorial, 0.00
2: C4-C5-C6-C7 -110°, 5.54
3: C4-C5-C6-C7 -127°, 6.48

F[C@@H]1CC[C@H](c2ccco2)CC1:

1: C4-C5-C6-C7 10°; F1 on C2 equatorial; C6 on C5 axial, 0.00
2: C4-C5-C6-C7 117°; F1 on C2 equatorial; C6 on C5 axial, 1.10
3: C4-C5-C6-C7 -114°, 4.77
4: C4-C5-C6-C7 112°, 5.72
5: C4-C5-C6-C7 -118°, 5.85

F[C@@H]1CC[C@@H](c2ccco2)CC1:

1: C4-C5-C6-C7 -118°; F1 on C2 equatorial; C6 on C5 equatorial, 0.00
2: C4-C5-C6-C7 62°; F1 on C2 equatorial; C6 on C5 equatorial, 1.13
3: C4-C5-C6-C7 -112°, 5.26
4: C4-C5-C6-C7 -121°, 5.58
5: C4-C5-C6-C7 118°, 5.63

F[C@@H]1CC[C@H](c2cccs2)CC1:

1: C4-C5-C6-C7 118°; F1 on C2 axial; C6 on C5 equatorial, 0.00
2: C4-C5-C6-C7 114°, 6.09
3: C4-C5-C6-C7 108°, 6.55

F[C@@H]1CC[C@@H](c2cccs2)CC1:

1: C4-C5-C6-C7 -118°; F1 on C2 equatorial; C6 on C5 equatorial, 0.00
2: C4-C5-C6-C7 -128°, 5.43
3: C4-C5-C6-C7 -117°, 5.91
4: C4-C5-C6-C7 53°, 6.12
5: C4-C5-C6-C7 39°, 6.32